Reaction enthalpies from bond strengths, calculated (isolated molecules, 298.15 K, bond dissociation enthalpies in kJ/mol, from a machine-learned potential, ±2 kJ/mol)

O=CCC(=O)c1ccncc1 + N → NCC(=O)c1ccncc1 + C=O
Broken: C-C in O=CCC(=O)c1ccncc1 316.9, N-H in N 448.6
Formed: C-N in NCC(=O)c1ccncc1 336.2, C-H in C=O 368.5
ΔH = 765.5 - 704.7 = 60.8 kJ/mol

O=[N+]([O-])c1ccc(Cl)cn1 + Cl → O=[N+]([O-])c1ncc(Cl)cc1Cl + [H][H]
Broken: C-H in O=[N+]([O-])c1ccc(Cl)cn1 482.4, Cl-H in Cl 431.1
Formed: C-Cl in O=[N+]([O-])c1ncc(Cl)cc1Cl 386.8, H-H in [H][H] 435.4
ΔH = 913.5 - 822.2 = 91.3 kJ/mol